## Calculated dissociation curves (isolated molecules, molecules kept rigid in the shapes that they have in contact, zero with the same shapes far apart, machine-learned potential, ±0.1 kcal/mol)

### O=C[C@@H]1CCO1 and chloromethane, CCl, C···Cl

distance (Å),energy (kcal/mol)
3.20,-2.0
3.40,-4.0
3.60,-4.5
3.80,-4.2
4.00,-3.7
4.30,-2.8
4.60,-2.1
5.10,-1.3
5.60,-0.8
6.60,-0.3
7.60,-0.2
9.60,-0.1

### C=CC(O)O and toluene, Cc1ccccc1, H···C

distance (Å),energy (kcal/mol)
1.96,-2.4
2.16,-5.0
2.36,-5.6
2.56,-5.3
2.76,-4.6
3.06,-3.6
3.36,-2.6
3.86,-1.6
4.36,-1.0
5.36,-0.4
6.36,-0.2
8.36,-0.1

### F[C@@H]1C=COC1 and hydrogen bromide, Br, O···Br

distance (Å),energy (kcal/mol)
2.98,-1.4
3.18,-3.7
3.38,-4.2
3.58,-3.9
3.78,-3.4
4.08,-2.5
4.38,-1.8
4.88,-1.0
5.38,-0.6
6.38,-0.3
7.38,-0.1
9.38,0.0

### ethylene, C=C and ethylene glycol, OCCO, C···H

distance (Å),energy (kcal/mol)
2.02,-1.6
2.22,-3.0
2.42,-3.3
2.62,-3.2
2.82,-2.8
3.12,-2.1
3.42,-1.6
3.92,-1.0
4.42,-0.6
5.42,-0.2
6.42,-0.1
8.42,0.0

### CC(C)C=O and methylamine, CN, C···N

distance (Å),energy (kcal/mol)
2.81,-1.3
3.01,-3.8
3.21,-4.3
3.41,-4.0
3.61,-3.5
3.91,-2.6
4.21,-1.9
4.71,-1.2
5.21,-0.7
6.21,-0.3
7.21,-0.2
9.21,-0.1

### C[C@@H](O)CF and tetrahydrofuran, C1CCOC1, H···O

distance (Å),energy (kcal/mol)
1.42,-1.8
1.62,-7.5
1.82,-8.6
2.02,-8.0
2.22,-6.9
2.52,-5.0
2.82,-3.6
3.32,-2.1
3.82,-1.2
4.82,-0.5
5.82,-0.2
7.82,-0.1